**Electron affinities of radicals (computed, gas phase, 298.15 K, ±0.5 kcal/mol)**

radical: anion, electron affinity (kcal/mol)
C=C[C]1C(=O)NC1CC: C=C[C-]1C(=O)NC1CC, 41.1
O=S(=O)(Nc1ccccc1)[C]1CCCCCCN1: O=S(=O)(Nc1ccccc1)[C-]1CCCCCCN1, 42.6
[O]CC1CCCC(ON=O)C1: O=NOC1CCCC(C[O-])C1, 52.4
[S]c1cocc1-c1ccccc1: [S-]c1cocc1-c1ccccc1, 53.9
C=CC1C(=O)[N]C1CC: C=CC1C(=O)[N-]C1CC, 67.4
O=S(=O)([N]c1ccccc1)C1CCCCCCN1: O=S(=O)([N-]c1ccccc1)C1CCCCCCN1, 71.6